## Electron affinities of radicals, computed (isolated molecules, 298.15 K, ±2 kJ/mol)

{"radical": "[NH]S(=O)(=O)CC1CCC1", "anion": "[NH-]S(=O)(=O)CC1CCC1", "electron_affinity_kj_per_mol": 310.7}
{"radical": "NS(=O)(=O)[CH]C1CCC1", "anion": "NS(=O)(=O)[CH-]C1CCC1", "electron_affinity_kj_per_mol": 186.2}
{"radical": "[CH2]C(=O)c1ccc2ccc(C=C)nc2c1", "anion": "C=Cc1ccc2ccc(C([CH2-])=O)cc2n1", "electron_affinity_kj_per_mol": 213.5}